Isomers, computed (isolated molecules, 298.15 K)

C11H20N2O3S (±0.3 kcal/mol)

isomer: enthalpy above the lowest of these (kcal/mol)
O=S(=O)(N[C@@H]1CC[C@@H]2CO[C@@H]2N1)C1CCCC1: 0.0
O=S(=O)(N[C@@H]1CC[C@H]2CO[C@H]2N1)C1CCCC1: 2.8
O=S(=O)(N[C@@H]1CC[C@H]2CO[C@@H]2N1)C1CCCC1: 18.7
O=S(=O)(N[C@@H]1CC[C@@H]2CO[C@H]2N1)C1CCCC1: 20.3

C7H12O3 (±0.2 kcal/mol)

COC/C=C/COC(C)=O: 0.0
COC/C=C\COC(C)=O: 1.2

C5H9NO2S2 (±0.2 kcal/mol)

CS/N=C/C=C/S(C)(=O)=O: 0.0
CS/N=C\C=C\S(C)(=O)=O: 1.7
CS/N=C/C=C\S(C)(=O)=O: 2.0
CS/N=C\C=C/S(C)(=O)=O: 4.3

C7H12O3 (±0.2 kcal/mol)

CCCO/C=C/OC(C)=O: 0.0
CCCO/C=C\OC(C)=O: 0.5

C5H4N4O3 (±0.5 kcal/mol)

NC(=O)c1nccc([N+](=O)[O-])n1: 0.0
NC(=O)c1ncc([N+](=O)[O-])cn1: 1.2
Nc1c([N+](=O)[O-])cnnc1C=O: 28.0

C11H17ClF2N4O2S3 (±0.3 kcal/mol)

O=S(=O)(N[C@@H]1C[C@@H]([C@@H](CCCl)CC(F)F)SCN1)c1ncns1: 0.0
O=S(=O)(N[C@@H]1C[C@@H]([C@H](CCCl)CC(F)F)SCN1)c1ncns1: 0.6
O=S(=O)(N[C@@H]1C[C@H]([C@@H](CCCl)CC(F)F)SCN1)c1ncns1: 1.1
O=S(=O)(N[C@@H]1C[C@H]([C@H](CCCl)CC(F)F)SCN1)c1ncns1: 2.0

C5H8N4O2 (±0.5 kcal/mol)

CCOc1ncn(C(N)=O)n1: 0.0
Cn1nncc1OCC(N)=O: 32.2
NCCc1nnoc1C(N)=O: 33.6
NN[C@@H](O)c1cn[nH]c1C=O: 46.9
CN(C)c1nc([N+](=O)[O-])c[nH]1: 76.9

C10H14ClNO2 (±0.6 kcal/mol)

Nc1ccc(C[C@@H](O)[C@H](O)CCl)cc1: 0.0
Nc1ccc([C@@H](O)[C@H](O)CCCl)cc1: 0.4
NC[C@@H](O)[C@H](O)Cc1ccc(Cl)cc1: 3.6
NCC[C@@H](O)[C@@H](O)c1ccc(Cl)cc1: 4.0
COC(CN)(OC)c1ccc(Cl)cc1: 21.8
NCCOCOCc1ccc(Cl)cc1: 24.8